Acidities (calculated, gas phase, 298.15 K, ±0.03 eV)

CC(=O)Nc1cc(N)oc1OC(C)=O:

ion formed                     atom  deprotonation enthalpy (eV)
CC(=O)[N-]c1cc(N)oc1OC(C)=O    N     15.154
[CH2-]C(=O)Oc1oc(N)cc1NC(C)=O  C     15.192
CC(=O)Nc1cc([NH-])oc1OC(C)=O   N     15.347
[CH2-]C(=O)Nc1cc(N)oc1OC(C)=O  C     15.948

CC(=O)Nc1cc(OC(C)=O)oc1C:

ion formed                       atom  deprotonation enthalpy (eV)
CC(=O)[N-]c1cc(OC(C)=O)oc1C      N     14.934
[CH2-]C(=O)Oc1cc(NC(C)=O)c(C)o1  C     15.355
[CH2-]C(=O)Nc1cc(OC(C)=O)oc1C    C     16.008

CC(=O)Nc1cc([N+](=O)[O-])oc1C(C)C:

ion formed                              atom  deprotonation enthalpy (eV)
CC(=O)[N-]c1cc([N+](=O)[O-])oc1C(C)C    N     14.524
[CH2-]C(=O)Nc1cc([N+](=O)[O-])oc1C(C)C  C     15.539

CC(=O)Nc1oc(C(=O)O)cc1N(C)C:

ion formed                        atom  deprotonation enthalpy (eV)
CC(=O)[N-]c1oc(C(=O)O)cc1N(C)C    N     14.485
CC(=O)Nc1oc(C(=O)[O-])cc1N(C)C    O     14.490
[CH2-]C(=O)Nc1oc(C(=O)O)cc1N(C)C  C     15.629

CC(=O)Nc1oc(C(C)(C)C)cc1C(F)(F)F:

ion formed                             atom  deprotonation enthalpy (eV)
CC(=O)[N-]c1oc(C(C)(C)C)cc1C(F)(F)F    N     14.616
[CH2-]C(=O)Nc1oc(C(C)(C)C)cc1C(F)(F)F  C     15.631

CC(=O)Nc1oc(C(F)(F)F)cc1S(C)(=O)=O:

ion formed                               atom  deprotonation enthalpy (eV)
CC(=O)[N-]c1oc(C(F)(F)F)cc1S(C)(=O)=O    N     14.004
[CH2-]S(=O)(=O)c1cc(C(F)(F)F)oc1NC(C)=O  C     15.199
[CH2-]C(=O)Nc1oc(C(F)(F)F)cc1S(C)(=O)=O  C     15.236

CC(=O)Nc1oc(C(N)=O)cc1F:

ion formed                    atom  deprotonation enthalpy (eV)
CC(=O)[N-]c1oc(C(N)=O)cc1F    N     14.418
CC(=O)Nc1oc(C([NH-])=O)cc1F   N     15.154
[CH2-]C(=O)Nc1oc(C(N)=O)cc1F  C     15.520

CC(=O)Nc1oc(C)cc1CN:

ion formed                atom  deprotonation enthalpy (eV)
CC(=O)[N-]c1oc(C)cc1CN    N     14.869
[CH2-]C(=O)Nc1oc(C)cc1CN  C     15.802